Distorted molecules: computed positions (pm) and forces (nN, ±0.014); atoms in the order of the SMILES, hydrogens last

CC#C[SiH2]CCC(C)=O

Energy above the relaxed shape: 1298 zJ

C1: at (203.1, 50.7, 352.6); force (-2.109, -6.554, 11.393)
C2: at (114.9, 81.1, 266.1); force (-18.618, 11.502, -21.238)
C3: at (27.6, 134.0, 171.2); force (11.264, -6.673, 11.945)
Si4: at (-61.5, 207.4, 37.6); force (-5.212, 1.302, 0.838)
C5: at (-158.6, 74.3, -51.6); force (8.376, 0.502, -5.676)
C6: at (-47.4, -15.8, -122.1); force (7.298, 0.760, 0.463)
C7: at (-81.4, -139.6, -198.1); force (-24.569, 15.125, 2.409)
C8: at (-18.7, -238.9, -244.9); force (17.913, -11.677, -9.837)
O9: at (-219.5, -137.7, -220.0); force (8.868, -1.110, 1.076)
H10: at (140.0, -6.2, 443.4); force (0.830, 1.409, -2.481)
H11: at (249.6, 100.4, 422.0); force (4.366, 7.235, 4.391)
H12: at (255.5, -30.0, 341.5); force (5.716, -7.356, -2.984)
H13: at (-177.3, 291.2, 96.8); force (1.438, -0.542, -0.234)
H14: at (11.1, 304.9, -41.1); force (0.911, -0.129, -0.781)
H15: at (-209.8, 11.5, 5.4); force (-4.495, -3.374, 3.931)
H16: at (-200.9, 101.3, -145.7); force (-2.336, 1.260, -0.026)
H17: at (24.0, 64.7, -176.3); force (-2.386, -3.361, 0.423)
H18: at (34.5, -68.2, -63.7); force (-0.999, 2.046, 1.572)
H19: at (63.5, -275.6, -171.1); force (-2.267, -0.100, -1.887)
H20: at (72.3, -180.4, -324.9); force (-3.153, -1.845, 3.245)
H21: at (-49.0, -312.3, -327.7); force (-0.836, 1.584, 3.459)

C/C(=C/Cc1ccccc1)C(F)(F)F

Energy above the relaxed shape: 921 zJ

C1: at (278.8, -2.7, -191.7); force (-10.249, -12.146, -18.444)
C2: at (123.0, 4.5, -173.0); force (10.546, -6.414, -11.599)
C3: at (75.3, 77.6, -84.9); force (-6.890, 5.034, 4.964)
C4: at (-76.7, 94.6, -66.9); force (7.037, 6.735, 11.957)
C5: at (-91.4, 46.7, 94.3); force (-1.821, -6.219, -7.680)
C6: at (-102.4, 138.9, 192.5); force (1.335, -1.722, -8.339)
C7: at (-140.7, 102.9, 307.3); force (-1.026, -8.940, 10.186)
C8: at (-140.9, -31.8, 338.4); force (-1.007, -4.831, 2.129)
C9: at (-129.9, -137.8, 243.4); force (0.606, 11.199, -0.616)
C10: at (-115.0, -104.7, 114.4); force (2.339, 8.252, -3.551)
C11: at (54.3, -76.5, -285.2); force (-4.985, 0.093, 4.496)
F12: at (120.4, -153.2, -370.7); force (0.691, 2.239, 0.134)
F13: at (-41.4, -1.7, -341.5); force (1.504, 1.938, -3.427)
F14: at (-29.6, -161.6, -221.9); force (0.286, -3.010, 1.730)
H15: at (320.3, 41.4, -127.6); force (9.997, 10.164, 14.735)
H16: at (301.8, -111.9, -194.0); force (0.407, 1.211, 0.800)
H17: at (319.0, 25.8, -301.6); force (-1.982, -0.126, 3.951)
H18: at (149.2, 124.1, -21.7); force (-0.736, 0.715, 0.717)
H19: at (-98.2, 209.5, -61.0); force (-0.195, -3.650, -1.193)
H20: at (-125.7, 33.3, -126.0); force (-4.370, -3.633, -4.511)
H21: at (-98.0, 234.1, 171.2); force (0.857, 7.869, -2.286)
H22: at (-147.8, 149.0, 396.7); force (-0.679, 4.726, 3.402)
H23: at (-153.7, -71.9, 444.9); force (0.020, 1.818, -2.397)
H24: at (-144.8, -226.4, 271.2); force (-1.472, -11.268, 3.717)
H25: at (-108.2, -165.7, 23.6); force (-0.213, -0.034, 1.122)

F/C=C\c1cccs1

Energy above the relaxed shape: 655 zJ

F1: at (-90.0, 209.0, 200.3); force (-12.076, 2.901, -2.222)
C2: at (21.5, 165.5, 198.6); force (21.601, -6.545, 2.076)
C3: at (104.0, 75.5, 110.7); force (-12.614, 3.119, 1.981)
C4: at (10.1, 4.1, 17.4); force (7.249, -2.861, -3.319)
C5: at (64.1, -96.2, -84.3); force (9.508, 7.991, 16.076)
C6: at (-15.7, -120.1, -175.6); force (-10.482, -8.276, -11.535)
C7: at (-145.3, -82.7, -166.9); force (-1.043, 5.318, 4.044)
S8: at (-148.9, 43.6, -13.5); force (-1.491, -3.464, -4.803)
H9: at (77.6, 200.8, 290.9); force (-0.562, -0.314, -1.939)
H10: at (204.5, 42.6, 124.1); force (0.461, 0.415, 0.797)
H11: at (164.1, -137.5, -68.0); force (-0.664, 0.521, -0.387)
H12: at (-5.1, -210.2, -238.0); force (0.710, 1.130, -0.642)
H13: at (-231.2, -102.9, -226.3); force (-0.597, 0.068, -0.129)